Calculated reaction enthalpies from bond strengths (gas phase, 298.15 K, bond dissociation enthalpies in kJ/mol, ±3 kJ/mol):

O=C(C=CCC(F)(F)F)CC1CC1 + ClCl (chlorine) -> FC(F)(F)CC=CCl + O=C(Cl)CC1CC1; broken C-C in O=C(C=CCC(F)(F)F)CC1CC1 400, Cl-Cl in ClCl (chlorine) 242; formed C-Cl in FC(F)(F)CC=CCl 399, C-Cl in O=C(Cl)CC1CC1 354; ΔH 642 - 753 = -111 kJ/mol